Calculated geometry (isolated molecules, Å, at the energy minimum)

21
C7H10F2O2
H 1.22 3.36 -0.09
H 0.05 2.06 -1.78
H -0.29 -0.78 -2.65
C -0.24 1.99 -0.74
C 0.41 -0.98 1.03
H -0.53 -1.13 1.56
H -2.28 1.40 -0.90
H 0.82 -0.02 1.34
C -1.11 -0.36 -0.97
H 0.14 2.66 1.23
C -1.36 1.05 -0.43
F 0.79 -3.28 1.22
F 1.64 -1.98 2.75
C 0.20 -0.93 -0.46
O -1.11 -0.34 -2.37
O 1.04 -1.31 -1.24
C 1.37 -2.07 1.42
C 0.41 2.70 0.18
H -1.54 1.01 0.65
H -1.91 -1.02 -0.60
H 2.31 -2.05 0.87

Structure: C=CC[C@@H](O)C(=O)CC(F)F